# Bond dissociation enthalpies, computed (gas phase, 298.15 K, ±1.9 kJ/mol)

## CC(N)CCCl

| bond | radicals formed | bond dissociation enthalpy (kJ/mol) |
| --- | --- | --- |
| C-C | C[CH]N + [CH2]CCl | 347 |
| C-C | [CH3] + N[CH]CCCl | 348 |
| C-Cl | [CH2]CC(C)N + [Cl] | 355 |
| C-N | C[CH]CCCl + [NH2] | 363 |
| C-C | [CH2]C(C)N + [CH2]Cl | 375 |
| C-H | C[C](N)CCCl + [H] | 384 |
| C-H | CC(N)C[CH]Cl + [H] | 409 |
| C-H | CC(N)[CH]CCl + [H] | 413 |
| N-H | CC([NH])CCCl + [H] | 418 |
| C-H | [CH2]C(N)CCCl + [H] | 427 |

## Oc1ccc(S)cn1

| bond | radicals formed | bond dissociation enthalpy (kJ/mol) |
| --- | --- | --- |
| S-H | Oc1ccc([S])cn1 + [H] | 328 |
| C-S | Oc1cc[c]cn1 + [SH] | 371 |
| O-H | [O]c1ccc(S)cn1 + [H] | 387 |
| C-H | Oc1ccc(S)[c]n1 + [H] | 456 |
| C-H | Oc1c[c]c(S)cn1 + [H] | 474 |
| C-H | Oc1[c]cc(S)cn1 + [H] | 480 |
| C-O | [OH] + Sc1cc[c]nc1 | 482 |

## ClCCC1CC1

| bond | radicals formed | bond dissociation enthalpy (kJ/mol) |
| --- | --- | --- |
| C-Cl | [Cl] + [CH2]CC1CC1 | 356 |
| C-C | [CH2]Cl + [CH2]C1CC1 | 360 |
| C-H | ClC[CH]C1CC1 + [H] | 400 |
| C-H | Cl[CH]CC1CC1 + [H] | 409 |
| C-C | [CH2]CCl + [CH]1CC1 | 412 |
| C-H | ClCC[C]1CC1 + [H] | 446 |
| C-H | ClCCC1[CH]C1 + [H] | 455 |

## CS(=O)(=O)CC1CO1

| bond | radicals formed | bond dissociation enthalpy (kJ/mol) |
| --- | --- | --- |
| C-S | C[S](=O)=O + [CH2]C1CO1 | 294 |
| C-S | [CH3] + O=[S](=O)CC1CO1 | 308 |
| C-C | [CH2]S(C)(=O)=O + [CH]1CO1 | 417 |
| C-H | CS(=O)(=O)[CH]C1CO1 + [H] | 417 |
| C-H | CS(=O)(=O)C[C]1CO1 + [H] | 428 |
| C-H | CS(=O)(=O)CC1[CH]O1 + [H] | 436 |
| C-H | [CH2]S(=O)(=O)CC1CO1 + [H] | 437 |

## CC(CF)C(=O)O

| bond | radicals formed | bond dissociation enthalpy (kJ/mol) |
| --- | --- | --- |
| C-C | C[CH]C(=O)O + [CH2]F | 350 |
| C-C | [CH3] + O=C(O)[CH]CF | 355 |
| C-C | C[CH]CF + O=[C]O | 380 |
| C-H | C[C](CF)C(=O)O + [H] | 384 |
| C-H | CC([CH]F)C(=O)O + [H] | 421 |
| C-H | [CH2]C(CF)C(=O)O + [H] | 429 |
| C-O | CC([C]=O)CF + [OH] | 459 |
| O-H | CC(CF)C([O])=O + [H] | 460 |
| C-F | [CH2]C(C)C(=O)O + [F] | 472 |

## CC(F)Br

| bond | radicals formed | bond dissociation enthalpy (kJ/mol) |
| --- | --- | --- |
| C-Br | C[CH]F + [Br] | 294 |
| C-C | [CH3] + F[CH]Br | 392 |
| C-H | C[C](F)Br + [H] | 412 |
| C-H | [CH2]C(F)Br + [H] | 424 |
| C-F | C[CH]Br + [F] | 468 |

## CC(=O)CC1C2C(C)C12

| bond | radicals formed | bond dissociation enthalpy (kJ/mol) |
| --- | --- | --- |
| C-C | C[C]=O + [CH2]C1C2C(C)C12 | 335 |
| C-C | [CH3] + CC1C2C(C[C]=O)C12 | 353 |
| C-C | [CH2]C(C)=O + CC1C2[CH]C12 | 353 |
| C-C | CC(=O)CC1C2[CH]C21 + [CH3] | 377 |
| C-H | CC(=O)[CH]C1C2C(C)C12 + [H] | 378 |
| C-H | [CH2]C(=O)CC1C2C(C)C12 + [H] | 403 |
| C-H | C[C]1C2C(CC(C)=O)C12 + [H] | 410 |
| C-H | CC(=O)C[C]1C2C(C)C12 + [H] | 413 |
| C-H | [CH2]C1C2C(CC(C)=O)C12 + [H] | 414 |
| C-H | CC(=O)CC1[C]2C(C)C21 + [H] | 472 |

## CCC1COC(SC)C1

| bond | radicals formed | bond dissociation enthalpy (kJ/mol) |
| --- | --- | --- |
| C-S | CCC1C[CH]OC1 + C[S] | 295 |
| C-S | CCC1COC([S])C1 + [CH3] | 314 |
| C-C | [CH2]C + CSC1C[CH]CO1 | 364 |
| C-C | [CH3] + [CH2]C1COC(SC)C1 | 376 |
| C-H | CCC1CO[C](SC)C1 + [H] | 383 |
| C-H | [CH2]SC1CC(CC)CO1 + [H] | 396 |
| C-H | CCC1[CH]OC(SC)C1 + [H] | 396 |
| C-H | CC[C]1COC(SC)C1 + [H] | 404 |
| C-H | CCC1[CH]C(SC)OC1 + [H] | 409 |
| C-H | C[CH]C1COC(SC)C1 + [H] | 413 |
| C-H | [CH2]CC1COC(SC)C1 + [H] | 425 |